Conformers of CP(C)/C=C/c1ccccc1 (computed, gas phase, atoms numbered as in the SMILES, hydrogens last, from a machine-learned potential, ±0.1 kcal/mol):

conformer: shape, energy above the lowest (kcal/mol)
1: C1-P2-C4-C5 127°; C4-C5-C6-C7 -10°, 0.00
2: C1-P2-C4-C5 -19°; C4-C5-C6-C7 -167°, 0.29